## Acidities, calculated (isolated molecules, 298.15 K, from a machine-learned potential, ±0.5 kcal/mol)

### CC(=O)C=CC=CCC(C)=O

ion formed	atom	deprotonation enthalpy (kcal/mol)
CC(=O)C=CC=C[CH-]C(C)=O	C	333.3
[CH2-]C(=O)CC=CC=CC(C)=O	C	355.4
[CH2-]C(=O)C=CC=CCC(C)=O	C	356.8

### CC(=O)C=CC=CN

ion formed	atom	deprotonation enthalpy (kcal/mol)
CC(=O)C=CC=C[NH-]	N	342.6
[CH2-]C(=O)C=CC=CN	C	365.0

### CC(=O)NC=CC=CN

ion formed	atom	deprotonation enthalpy (kcal/mol)
CC(=O)[N-]C=CC=CN	N	351.4
CC(=O)NC=CC=C[NH-]	N	357.1
[CH2-]C(=O)NC=CC=CN	C	368.6

### CC(=O)NC=CC=CN(C)C

ion formed	atom	deprotonation enthalpy (kcal/mol)
CC(=O)[N-]C=CC=CN(C)C	N	351.1
[CH2-]C(=O)NC=CC=CN(C)C	C	368.3

### CC(=O)OC=CC=CC#N

ion formed	atom	deprotonation enthalpy (kcal/mol)
[CH2-]C(=O)OC=CC=CC#N	C	348.7

### CC(=O)OC=CC=CC=O

ion formed	atom	deprotonation enthalpy (kcal/mol)
[CH2-]C(=O)OC=CC=CC=O	C	347.6

### CC(=O)OC=CC=CCl

ion formed	atom	deprotonation enthalpy (kcal/mol)
[CH2-]C(=O)OC=CC=CCl	C	355.4

### CC(=O)OC=CC=CN

ion formed	atom	deprotonation enthalpy (kcal/mol)
CC(=O)OC=CC=C[NH-]	N	357.5
[CH2-]C(=O)OC=CC=CN	C	359.7

### CC(C)(C)C=CC=CB(O)O

ion formed	atom	deprotonation enthalpy (kcal/mol)
CC(C)(C)C=CC=CB([O-])O	O	356.1